Deprotonation enthalpies of CC(=O)Cc1ccnc(O)c1 (calculated, gas phase, 298.15 K, machine-learned potential, ±0.5 kcal/mol)

| ion formed | atom | deprotonation enthalpy (kcal/mol) |
| --- | --- | --- |
| CC(=O)[CH-]c1ccnc(O)c1 | C | 341.3 |
| CC(=O)Cc1ccnc([O-])c1 | O | 342.3 |
| [CH2-]C(=O)Cc1ccnc(O)c1 | C | 358.4 |